Computed tautomeric equilibria (gas phase, 298.15 K, ±1.7 kJ/mol)

| tautomer A | tautomer B | ΔH (A to B) (kJ/mol) | ΔG (A to B) (kJ/mol) | B at equilibrium (%) |
| --- | --- | --- | --- | --- |
| OCCNC(O)=NCCl | O=C(NCCl)NCCO | -60.7 | -58.8 | >99 |
| OCCN=C(O)NCCl | O=C(NCCl)NCCO | -57.4 | -57.3 | >99 |